## Conformers (computed, gas phase, atoms numbered as in the SMILES, hydrogens last, machine-learned potential, ±0.1 kcal/mol)

### COC(=O)CC(=O)/C=C\CC(C)(C)C

conformer	shape	ΔE (kcal/mol)
1	C1-O2-C3-O4 1°; O2-C3-C5-C6 63°; C3-C5-C6-O7 -128°; C5-C6-C8-C9 -163°; C8-C9-C10-C11 102°	0.00
2	C1-O2-C3-O4 -1°; O2-C3-C5-C6 -60°; C3-C5-C6-O7 126°; C5-C6-C8-C9 155°; C8-C9-C10-C11 -113°	0.10
3	C1-O2-C3-O4 0°; O2-C3-C5-C6 167°; C3-C5-C6-O7 -111°; C5-C6-C8-C9 166°; C8-C9-C10-C11 105°	0.35
4	C1-O2-C3-O4 0°; O2-C3-C5-C6 167°; C3-C5-C6-O7 -115°; C5-C6-C8-C9 -178°; C8-C9-C10-C11 -105°	0.69
5	C1-O2-C3-O4 0°; O2-C3-C5-C6 167°; C3-C5-C6-O7 -115°; C5-C6-C8-C9 -177°; C8-C9-C10-C11 168°	1.33

### C(=N/[C@H]1CC[C@@H]2CCCN[C@@H]2SC1)/[C@@H]1CCCCO1

conformer	shape	ΔE (kcal/mol)
1	C1-N2-C3-C4 116°; N2-C1-C14-C15 -78°	0.00
2	C1-N2-C3-C4 131°; N2-C1-C14-C15 -82°	3.62
3	C1-N2-C3-C4 132°; N2-C1-C14-C15 -177°	4.75
4	C1-N2-C3-C4 -83°; N2-C1-C14-C15 -108°; C5 on C6 axial; S12 on C11 equatorial; C1 on C14 equatorial	5.18
5	C1-N2-C3-C4 152°; N2-C1-C14-C15 -119°	5.25